# Effects of one substituent (calculated, gas phase, 298.15 K, ±0.5 kcal/mol)

## Bond dissociation enthalpy

substituent: molecule; product; bond dissociation enthalpy (kcal/mol)
- H: N#CCNC(=O)O; N#CCN[C]=O + [OH]; 110.2
- propargyl: C#CCN(CC#N)C(=O)O; C#CCN([C]=O)CC#N + [OH]; 108.8
- cyanomethyl: N#CCN(CC#N)C(=O)O; N#CCN([C]=O)CC#N + [OH]; 109.4
- phenyl: N#CCN(C(=O)O)c1ccccc1; N#CCN([C]=O)c1ccccc1 + [OH]; 107.6
- trimethylsilyl: C[Si](C)(C)N(CC#N)C(=O)O; C[Si](C)(C)N([C]=O)CC#N + [OH]; 109.1
- dihydroxyboryl: N#CCN(B(O)O)C(=O)O; N#CCN([C]=O)B(O)O + [OH]; 111.8
- 4-chlorophenyl: N#CCN(C(=O)O)c1ccc(Cl)cc1; N#CCN([C]=O)c1ccc(Cl)cc1 + [OH]; 107.9
- 2-thienyl: N#CCN(C(=O)O)c1cccs1; N#CCN([C]=O)c1cccs1 + [OH]; 108.7
- propynyl: CC#CN(CC#N)C(=O)O; CC#CN([C]=O)CC#N + [OH]; 110.1
- methoxycarbonyl: COC(=O)N(CC#N)C(=O)O; COC(=O)N([C]=O)CC#N + [OH]; 111.3

substituent: molecule; product; bond dissociation enthalpy (kcal/mol)
- 2-thienyl: CCCCc1cccs1; [CH2]C + [CH2]Cc1cccs1; 89.3
- 4-chlorophenyl: CCCCc1ccc(Cl)cc1; [CH2]C + [CH2]Cc1ccc(Cl)cc1; 89.1
- isopropyl: CCCCC(C)C; [CH2]C + [CH2]CC(C)C; 88.2
- methoxy: CCCCOC; [CH2]C + [CH2]COC; 89.4
- acetamido: CCCCNC(C)=O; [CH2]C + [CH2]CNC(C)=O; 89.3
- fluoro: CCCCF; [CH2]C + [CH2]CF; 89.7
- methylsulfonyloxy: CCCCOS(C)(=O)=O; [CH2]C + [CH2]COS(C)(=O)=O; 90.2
- H: CCCC (butane); [CH2]C + [CH2]C; 88.1
- amino: CCCCN; [CH2]C + [CH2]CN; 88.6
- aminomethyl: CCCCCN; [CH2]C + [CH2]CCN; 88.3
- methyl: CCCCC (pentane); [CH2]C + [CH2]CC; 88.4
- methylsulfonyl: CCCCS(C)(=O)=O; [CH2]C + [CH2]CS(C)(=O)=O; 88.1
- ethyl: CCCCCC (hexane); [CH2]C + [CH2]CCC; 88.3
- hydroxy: CCCCO (1-butanol); [CH2]C + [CH2]CO; 88.7
- methylthio: CCCCSC; [CH2]C + [CH2]CSC; 87.6
- 2-oxopropyl: CCCCCC(C)=O; [CH2]C + [CH2]CCC(C)=O; 88.6
- acetyl: CCCCC(C)=O; [CH2]C + [CH2]CC(C)=O; 88.6
- phenyl: CCCCc1ccccc1; [CH2]C + [CH2]Cc1ccccc1; 89.1
- cyclopropyl: CCCCC1CC1; [CH2]C + [CH2]CC1CC1; 88.5
- fluoromethyl: CCCCCF; [CH2]C + [CH2]CCF; 88.7

## Proton affinity

substituent: molecule; product; proton affinity (kcal/mol)
- oxiranyl: N#CCOC(=N)CC1CO1; N#CCOC(=[NH2+])CC1CO1; 217.5
- carboxy: N#CCOC(=N)CC(=O)O; N#CCOC(=[NH2+])CC(=O)O; 215.2
- H: CC(=N)OCC#N; CC(=[NH2+])OCC#N; 212.7
- methyl: CCC(=N)OCC#N; CCC(=[NH2+])OCC#N; 213.7
- bromo: N#CCOC(=N)CBr; N#CCOC(=[NH2+])CBr; 208.7
- vinyl: C=CCC(=N)OCC#N; C=CCC(=[NH2+])OCC#N; 215.5